**Computed conformers (gas phase, atoms numbered as in the SMILES, hydrogens last, from a machine-learned potential, ±0.1 kcal/mol)**

O=C1[C@@H](Cl)CC[C@@H]1C(F)(F)F:

{"conformer": "1", "shape": "C6-C7-C8-F9 59°", "delta_e_kcal_per_mol": 0.00}
{"conformer": "2", "shape": "C6-C7-C8-F9 53°", "delta_e_kcal_per_mol": 0.52}

C=COC(=O)C[Si](C)(C)C:

{"conformer": "1", "shape": "C1-C2-O3-C4 -177°; C2-O3-C4-O5 -1°; O3-C4-C6-Si7 -93°; C4-C6-Si7-C8 56°", "delta_e_kcal_per_mol": 0.00}
{"conformer": "2", "shape": "C1-C2-O3-C4 176°; C2-O3-C4-O5 1°; O3-C4-C6-Si7 92°; C4-C6-Si7-C8 -171°", "delta_e_kcal_per_mol": 0.01}
{"conformer": "3", "shape": "C1-C2-O3-C4 174°; C2-O3-C4-O5 1°; O3-C4-C6-Si7 87°; C4-C6-Si7-C8 -61°", "delta_e_kcal_per_mol": 0.02}

C#CCC/C(=N/C)c1ccc(F)cc1:

{"conformer": "1", "shape": "C2-C3-C4-C5 -58°; C3-C4-C5-N6 123°; C4-C5-C8-C9 -66°", "delta_e_kcal_per_mol": 0.00}
{"conformer": "2", "shape": "C2-C3-C4-C5 67°; C3-C4-C5-N6 48°; C4-C5-C8-C9 57°", "delta_e_kcal_per_mol": 0.22}
{"conformer": "3", "shape": "C2-C3-C4-C5 -177°; C3-C4-C5-N6 -111°; C4-C5-C8-C9 -118°", "delta_e_kcal_per_mol": 0.37}
{"conformer": "4", "shape": "C2-C3-C4-C5 70°; C3-C4-C5-N6 103°; C4-C5-C8-C9 121°", "delta_e_kcal_per_mol": 0.92}